Tautomeric equilibria (calculated, isolated molecules, 298.15 K, ±2 kJ/mol):

tautomer A	tautomer B	ΔH (A to B) (kJ/mol)	ΔG (A to B) (kJ/mol)	B at equilibrium (%)
CC(C)C1=C(O)OC(C(=O)O)C1	CC(C)C1CC(C(=O)O)OC1=O	-98	-96	>99
CC(C)C1CC(=C(O)O)OC1=O	CC(C)C1CC(C(=O)O)OC1=O	-99	-95	>99
CC(C)C1=C(O)OC(=C(N)O)C1	CC(C)C1CC(C(N)=O)OC1=O	-208	-204	>99
CC(C)C1=C(O)OC(C(N)=O)C1	CC(C)C1CC(C(N)=O)OC1=O	-103	-100	>99
CC(C)C1CC(=C(N)O)OC1=O	CC(C)C1CC(C(N)=O)OC1=O	-106	-106	>99
CC(C)C1=C(O)OC(C(=N)O)C1	CC(C)C1CC(C(N)=O)OC1=O	-154	-152	>99
CC(C)C1CC(C2CC2)=C(O)O1	CC(C)C1CC(C2CC2)C(=O)O1	-98	-97	>99
CC(C)C1=C(O)OC(C2CC2)C1	CC(C)C1CC(C2CC2)OC1=O	-102	-99	>99